Bond dissociation enthalpy by substituent (computed, gas phase, 298.15 K, from a machine-learned potential, ±0.6 kcal/mol):

substituent      molecule                      product                               bond dissociation enthalpy (kcal/mol)
acetoxy          CC(=O)OC(O)NC(=O)c1ccccc1     CC(=O)OC(O)NC(=O)c1c[c]ccc1 + [H]     112.2
benzyl           O=C(NC(O)Cc1ccccc1)c1ccccc1   O=C(NC(O)Cc1ccccc1)c1c[c]ccc1 + [H]   112.5
aminomethyl      NCC(O)NC(=O)c1ccccc1          NCC(O)NC(=O)c1c[c]ccc1 + [H]          112.8
dimethylamino    CN(C)C(O)NC(=O)c1ccccc1       CN(C)C(O)NC(=O)c1c[c]ccc1 + [H]       112.8
tert-butyl       CC(C)(C)C(O)NC(=O)c1ccccc1    CC(C)(C)C(O)NC(=O)c1c[c]ccc1 + [H]    112.8
isopropyl        CC(C)C(O)NC(=O)c1ccccc1       CC(C)C(O)NC(=O)c1c[c]ccc1 + [H]       112.9
ethyl            CCC(O)NC(=O)c1ccccc1          CCC(O)NC(=O)c1c[c]ccc1 + [H]          112.9
hydroxymethyl    O=C(NC(O)CO)c1ccccc1          O=C(NC(O)CO)c1c[c]ccc1 + [H]          112.9
acetamido        CC(=O)NC(O)NC(=O)c1ccccc1     CC(=O)NC(O)NC(=O)c1c[c]ccc1 + [H]     112.9
methoxycarbonyl  COC(=O)C(O)NC(=O)c1ccccc1     COC(=O)C(O)NC(=O)c1c[c]ccc1 + [H]     112.9
phenyl           O=C(NC(O)c1ccccc1)c1ccccc1    O=C(NC(O)c1ccccc1)c1c[c]ccc1 + [H]    112.9
formyl           O=CC(O)NC(=O)c1ccccc1         O=CC(O)NC(=O)c1c[c]ccc1 + [H]         113.0
methoxy          COC(O)NC(=O)c1ccccc1          COC(O)NC(=O)c1c[c]ccc1 + [H]          113.0
carbamoyl        NC(=O)C(O)NC(=O)c1ccccc1      NC(=O)C(O)NC(=O)c1c[c]ccc1 + [H]      113.0
methylsulfonyl   CS(=O)(=O)C(O)NC(=O)c1ccccc1  CS(=O)(=O)C(O)NC(=O)c1c[c]ccc1 + [H]  113.0
hydroxy          O=C(NC(O)O)c1ccccc1           O=C(NC(O)O)c1c[c]ccc1 + [H]           113.1
trifluoromethyl  O=C(NC(O)C(F)(F)F)c1ccccc1    O=C(NC(O)C(F)(F)F)c1c[c]ccc1 + [H]    113.1
chloro           O=C(NC(O)Cl)c1ccccc1          O=C(NC(O)Cl)c1c[c]ccc1 + [H]          113.2
cyano            N#CC(O)NC(=O)c1ccccc1         N#CC(O)NC(=O)c1c[c]ccc1 + [H]         113.2
fluoro           O=C(NC(O)F)c1ccccc1           O=C(NC(O)F)c1c[c]ccc1 + [H]           113.3

substituent      molecule                              product                                       bond dissociation enthalpy (kcal/mol)
H                CC(C)(C)c1ccc2ccccc2n1                CC(C)(C)c1[c]cc2ccccc2n1 + [H]                111.6
methoxycarbonyl  COC(=O)c1ccc2ccc(C(C)(C)C)nc2c1       COC(=O)c1ccc2c[c]c(C(C)(C)C)nc2c1 + [H]       111.6
aminomethyl      CC(C)(C)c1ccc2ccc(CN)cc2n1            CC(C)(C)c1[c]cc2ccc(CN)cc2n1 + [H]            111.6
isopropyl        CC(C)c1ccc2ccc(C(C)(C)C)nc2c1         CC(C)c1ccc2c[c]c(C(C)(C)C)nc2c1 + [H]         111.7
tert-butyl       CC(C)(C)c1ccc2ccc(C(C)(C)C)nc2c1      CC(C)(C)c1ccc2c[c]c(C(C)(C)C)nc2c1 + [H]      111.7
cyclopropyl      CC(C)(C)c1ccc2ccc(C3CC3)cc2n1         CC(C)(C)c1[c]cc2ccc(C3CC3)cc2n1 + [H]         111.7
vinyl            C=Cc1ccc2ccc(C(C)(C)C)nc2c1           C=Cc1ccc2c[c]c(C(C)(C)C)nc2c1 + [H]           111.7
carboxy          CC(C)(C)c1ccc2ccc(C(=O)O)cc2n1        CC(C)(C)c1[c]cc2ccc(C(=O)O)cc2n1 + [H]        111.7
hydroxymethyl    CC(C)(C)c1ccc2ccc(CO)cc2n1            CC(C)(C)c1[c]cc2ccc(CO)cc2n1 + [H]            111.7
bromo            CC(C)(C)c1ccc2ccc(Br)cc2n1            CC(C)(C)c1[c]cc2ccc(Br)cc2n1 + [H]            111.8
dimethylamino    CN(C)c1ccc2ccc(C(C)(C)C)nc2c1         CN(C)c1ccc2c[c]c(C(C)(C)C)nc2c1 + [H]         111.8
mercapto         CC(C)(C)c1ccc2ccc(S)cc2n1             CC(C)(C)c1[c]cc2ccc(S)cc2n1 + [H]             111.8
acetoxy          CC(=O)Oc1ccc2ccc(C(C)(C)C)nc2c1       CC(=O)Oc1ccc2c[c]c(C(C)(C)C)nc2c1 + [H]       111.8
methylthio       CSc1ccc2ccc(C(C)(C)C)nc2c1            CSc1ccc2c[c]c(C(C)(C)C)nc2c1 + [H]            111.8
chloro           CC(C)(C)c1ccc2ccc(Cl)cc2n1            CC(C)(C)c1[c]cc2ccc(Cl)cc2n1 + [H]            111.8
cyano            CC(C)(C)c1ccc2ccc(C#N)cc2n1           CC(C)(C)c1[c]cc2ccc(C#N)cc2n1 + [H]           111.9
nitro            CC(C)(C)c1ccc2ccc([N+](=O)[O-])cc2n1  CC(C)(C)c1[c]cc2ccc([N+](=O)[O-])cc2n1 + [H]  111.9
amino            CC(C)(C)c1ccc2ccc(N)cc2n1             CC(C)(C)c1[c]cc2ccc(N)cc2n1 + [H]             111.9
methoxy          COc1ccc2ccc(C(C)(C)C)nc2c1            COc1ccc2c[c]c(C(C)(C)C)nc2c1 + [H]            111.9
hydroxy          CC(C)(C)c1ccc2ccc(O)cc2n1             CC(C)(C)c1[c]cc2ccc(O)cc2n1 + [H]             111.9

substituent      molecule                  product                           bond dissociation enthalpy (kcal/mol)
dimethylamino    CN(C)c1cncc(Cl)c1         CN(C)c1[c]c(Cl)cnc1 + [H]         112.8
isopropyl        CC(C)c1cncc(Cl)c1         CC(C)c1[c]c(Cl)cnc1 + [H]         113.2
vinyl            C=Cc1cncc(Cl)c1           C=Cc1[c]c(Cl)cnc1 + [H]           113.5
methyl           Cc1cncc(Cl)c1             Cc1[c]c(Cl)cnc1 + [H]             113.6
acetyl           CC(=O)c1cncc(Cl)c1        CC(=O)c1[c]c(Cl)cnc1 + [H]        113.7
ethyl            CCc1cncc(Cl)c1            CCc1[c]c(Cl)cnc1 + [H]            113.7
aminomethyl      NCc1cncc(Cl)c1            NCc1[c]c(Cl)cnc1 + [H]            114.1
methoxy          COc1cncc(Cl)c1            COc1[c]c(Cl)cnc1 + [H]            114.1
mercapto         Sc1cncc(Cl)c1             Sc1[c]c(Cl)cnc1 + [H]             114.4
acetoxy          CC(=O)Oc1cncc(Cl)c1       CC(=O)Oc1[c]c(Cl)cnc1 + [H]       114.5
hydroxymethyl    OCc1cncc(Cl)c1            OCc1[c]c(Cl)cnc1 + [H]            114.7
methoxycarbonyl  COC(=O)c1cncc(Cl)c1       COC(=O)c1[c]c(Cl)cnc1 + [H]       115.2
ethynyl          C#Cc1cncc(Cl)c1           C#Cc1[c]c(Cl)cnc1 + [H]           115.3
bromo            Clc1cncc(Br)c1            Clc1[c]c(Br)cnc1 + [H]            115.3
trifluoromethyl  FC(F)(F)c1cncc(Cl)c1      FC(F)(F)c1[c]c(Cl)cnc1 + [H]      115.4
methylsulfonyl   CS(=O)(=O)c1cncc(Cl)c1    CS(=O)(=O)c1[c]c(Cl)cnc1 + [H]    115.6
chloro           Clc1cncc(Cl)c1            Clc1[c]c(Cl)cnc1 + [H]            115.8
cyano            N#Cc1cncc(Cl)c1           N#Cc1[c]c(Cl)cnc1 + [H]           115.9
fluoro           Fc1cncc(Cl)c1             Fc1[c]c(Cl)cnc1 + [H]             116.7
nitro            O=[N+]([O-])c1cncc(Cl)c1  O=[N+]([O-])c1[c]c(Cl)cnc1 + [H]  117.2